## Calculated electron affinities of radicals (isolated molecules, 298.15 K, ±1.9 kJ/mol)

radical                  anion                     electron affinity (kJ/mol)
O=C1CCCCN1[S]            O=C1CCCCN1[S-]            192.2
[NH]N1C=CCC1             [NH-]N1C=CCC1             29.7
[C]#CCC(C)O[N+](=O)[O-]  [C-]#CCC(C)O[N+](=O)[O-]  325.1
[O]CCc1csnn1             [O-]CCc1csnn1             241.4
CC(C)(C[S])S(C)(=O)=O    CC(C)(C[S-])S(C)(=O)=O    253.9
[CH2]S(=O)(=O)C(C)(C)CS  [CH2-]S(=O)(=O)C(C)(C)CS  241.5
[O]c1csc(C=O)n1          O=Cc1nc([O-])cs1          268.7
[NH]CC1CCC(N)C1          [NH-]CC1CCC(N)C1          85.0
[NH]C1CCC(CN)C1          [NH-]C1CCC(CN)C1          92.0
[CH2]C(=O)SCC(=O)O       [CH2-]C(=O)SCC(=O)O       299.9
CC(=O)S[CH]C(=O)O        CC(=O)S[CH-]C(=O)O        210.0
CC(=O)SCC([O])=O         CC(=O)SCC(=O)[O-]         366.2
[CH2]C(=O)C(C)=NO        [CH2-]C(=O)C(C)=NO        194.8
CC(=O)C(C)=N[O]          CC(=O)C(C)=N[O-]          221.4